Bond dissociation enthalpy by substituent, computed (isolated molecules, 298.15 K, ±2 kJ/mol)

| substituent | molecule | product | bond dissociation enthalpy (kJ/mol) |
| --- | --- | --- | --- |
| phenyl | NCCC(=O)c1cccc(-c2ccccc2)c1 | NCCC(=O)c1cc[c]c(-c2ccccc2)c1 + [H] | 471 |
| methyl | Cc1cccc(C(=O)CCN)c1 | Cc1[c]ccc(C(=O)CCN)c1 + [H] | 471 |
| formyl | NCCC(=O)c1cccc(C=O)c1 | NCCC(=O)c1cc[c]c(C=O)c1 + [H] | 475 |
| methoxycarbonyl | COC(=O)c1cccc(C(=O)CCN)c1 | COC(=O)c1[c]ccc(C(=O)CCN)c1 + [H] | 476 |
| nitro | NCCC(=O)c1cccc([N+](=O)[O-])c1 | NCCC(=O)c1cc[c]c([N+](=O)[O-])c1 + [H] | 484 |

| substituent | molecule | product | bond dissociation enthalpy (kJ/mol) |
| --- | --- | --- | --- |
| phenyl | FC(F)(F)c1ccccc1-c1ccccc1 | FC(F)(F)c1[c]cccc1-c1ccccc1 + [H] | 474 |
| dimethylamino | CN(C)c1ccccc1C(F)(F)F | CN(C)c1ccc[c]c1C(F)(F)F + [H] | 475 |
| bromo | FC(F)(F)c1ccccc1Br | FC(F)(F)c1[c]cccc1Br + [H] | 476 |
| H | trifluoromethylbenzene (FC(F)(F)c1ccccc1) | FC(F)(F)c1[c]cccc1 + [H] | 477 |
| cyano | N#Cc1ccccc1C(F)(F)F | N#Cc1ccc[c]c1C(F)(F)F + [H] | 480 |

| substituent | molecule | product | bond dissociation enthalpy (kJ/mol) |
| --- | --- | --- | --- |
| acetyl | 3-acetylpyridine (CC(=O)c1cccnc1) | CC(=O)c1cc[c]nc1 + [H] | 450 |
| carbamoyl | 3-carbamoylpyridine (NC(=O)c1cccnc1) | NC(=O)c1cc[c]nc1 + [H] | 451 |
| trifluoromethyl | 3-trifluoromethylpyridine (FC(F)(F)c1cccnc1) | FC(F)(F)c1cc[c]nc1 + [H] | 451 |
| methylsulfonyl | 3-methylsulfonylpyridine (CS(=O)(=O)c1cccnc1) | CS(=O)(=O)c1cc[c]nc1 + [H] | 451 |
| bromo | 3-bromopyridine (Brc1cccnc1) | Brc1cc[c]nc1 + [H] | 452 |